Isomers of C7H10O6, calculated (isolated molecules, 298.15 K, ±2 kJ/mol):

{"isomer": "COCC(=O)OC(=O)CC(=O)OC", "delta_h_relative_to_the_lowest_isomer_listed_kj_per_mol": 168.9}
{"isomer": "COCC(=O)OC(=O)CCC(=O)O", "delta_h_relative_to_the_lowest_isomer_listed_kj_per_mol": 119.2}
{"isomer": "COC(=O)CC(=O)OC(=O)CCO", "delta_h_relative_to_the_lowest_isomer_listed_kj_per_mol": 109.7}
{"isomer": "CC(=O)OCC(=O)OC(=O)CCO", "delta_h_relative_to_the_lowest_isomer_listed_kj_per_mol": 100.3}
{"isomer": "C[C@H](CC(=O)O)OC(=O)CC(=O)O", "delta_h_relative_to_the_lowest_isomer_listed_kj_per_mol": 0.0}